**Reaction energies (calculated, gas phase, 298.15 K, from a machine-learned potential, ±0.6 kcal/mol)**

{"reaction": "CC(C)(C)c1scnc1Cl + hydrogen chloride (Cl) = CC(C)(C)c1cncs1 + chlorine (ClCl)", "type": "reverse of the chlorination of the aromatic ring", "delta_h_kcal_per_mol": 27.0, "gibbs_energy_of_reaction_kcal_per_mol": 26.3, "log10_k": -19.3}
{"reaction": "CC(C)(CCl)c1cncs1 + hydrogen chloride (Cl) = CC(C)(C)c1cncs1 + chlorine (ClCl)", "type": "reverse of the chlorination of a saturated carbon", "delta_h_kcal_per_mol": 28.1, "gibbs_energy_of_reaction_kcal_per_mol": 27.5, "log10_k": -20.1}
{"reaction": "CC(C)(C)c1cnc([N+](=O)[O-])s1 + water (O) = CC(C)(C)c1cncs1 + nitric acid (O[N+](=O)[O-])", "type": "reverse of the nitration of the aromatic ring with nitric acid", "delta_h_kcal_per_mol": 24.5, "gibbs_energy_of_reaction_kcal_per_mol": 23.3, "log10_k": -17.1}
{"reaction": "CC(C)(C)c1cnc(Cl)s1 + hydrogen chloride (Cl) = CC(C)(C)c1cncs1 + chlorine (ClCl)", "type": "reverse of the chlorination of the aromatic ring", "delta_h_kcal_per_mol": 27.2, "gibbs_energy_of_reaction_kcal_per_mol": 26.8, "log10_k": -19.6}
{"reaction": "[SiH3]PCCl + hydrogen chloride (Cl) = CP[SiH3] + chlorine (ClCl)", "type": "reverse of the chlorination of a saturated carbon", "delta_h_kcal_per_mol": 25.2, "gibbs_energy_of_reaction_kcal_per_mol": 24.7, "log10_k": -18.1}
{"reaction": "C=CC(O)CO + acetic acid (CC(=O)O) = C=CC(CO)OC(C)=O + water (O)", "type": "reverse of the hydrolysis of the C(=O)-O bond", "delta_h_kcal_per_mol": -1.8, "gibbs_energy_of_reaction_kcal_per_mol": -0.1, "log10_k": 0.1}
{"reaction": "C=CC(CO)OC=O + ethane (CC) = C=CC(CO)OC(C)=O + methane (C)", "type": "reverse of the exchange of groups with methane", "delta_h_kcal_per_mol": -10.5, "gibbs_energy_of_reaction_kcal_per_mol": -10.2, "log10_k": 7.4}
{"reaction": "CC(=O)OC(CO)CCBr = C=CC(CO)OC(C)=O + hydrogen bromide (Br)", "type": "reverse of the addition of hydrogen bromide to the C=C bond", "delta_h_kcal_per_mol": 18.7, "gibbs_energy_of_reaction_kcal_per_mol": 7.7, "log10_k": -5.6}
{"reaction": "CC(=O)OC(CO)C(C)Br = C=CC(CO)OC(C)=O + hydrogen bromide (Br)", "type": "reverse of the addition of hydrogen bromide to the C=C bond", "delta_h_kcal_per_mol": 19.0, "gibbs_energy_of_reaction_kcal_per_mol": 7.9, "log10_k": -5.8}
{"reaction": "methylcyclobutane (CC1CCC1) + CN=C=N = N=C=NCC1CCC1 + methane (C)", "type": "reverse of the exchange of groups with methane", "delta_h_kcal_per_mol": -4.8, "gibbs_energy_of_reaction_kcal_per_mol": -2.4, "log10_k": 1.8}
{"reaction": "N=C=NCC1CC(Cl)C1 + hydrogen chloride (Cl) = N=C=NCC1CCC1 + chlorine (ClCl)", "type": "reverse of the chlorination of a saturated carbon", "delta_h_kcal_per_mol": 31.7, "gibbs_energy_of_reaction_kcal_per_mol": 31.4, "log10_k": -23.0}
{"reaction": "N=C=NCC1(Cl)CCC1 + hydrogen chloride (Cl) = N=C=NCC1CCC1 + chlorine (ClCl)", "type": "reverse of the chlorination of a saturated carbon", "delta_h_kcal_per_mol": 34.1, "gibbs_energy_of_reaction_kcal_per_mol": 33.1, "log10_k": -24.2}
{"reaction": "CCC(C)CN=C=N = N=C=NCC1CCC1 + hydrogen ([H][H])", "type": "reverse of the opening of the four-membered ring with hydrogen", "delta_h_kcal_per_mol": 35.1, "gibbs_energy_of_reaction_kcal_per_mol": 28.0, "log10_k": -20.5}
{"reaction": "FC(F)(Cl)CO[SiH3] + hydrogen chloride (Cl) = FC(F)CO[SiH3] + chlorine (ClCl)", "type": "reverse of the chlorination of a saturated carbon", "delta_h_kcal_per_mol": 29.5, "gibbs_energy_of_reaction_kcal_per_mol": 28.6, "log10_k": -21.0}
{"reaction": "CCO[SiH3] + FCF = FC(F)CO[SiH3] + methane (C)", "type": "reverse of the exchange of groups with methane", "delta_h_kcal_per_mol": -6.6, "gibbs_energy_of_reaction_kcal_per_mol": -4.6, "log10_k": 3.4}
{"reaction": "CC(F)F + CO[SiH3] = FC(F)CO[SiH3] + methane (C)", "type": "reverse of the exchange of groups with methane", "delta_h_kcal_per_mol": -2.4, "gibbs_energy_of_reaction_kcal_per_mol": -0.1, "log10_k": 0.1}
{"reaction": "FC(F)C(Cl)O[SiH3] + hydrogen chloride (Cl) = FC(F)CO[SiH3] + chlorine (ClCl)", "type": "reverse of the chlorination of a saturated carbon", "delta_h_kcal_per_mol": 28.8, "gibbs_energy_of_reaction_kcal_per_mol": 28.4, "log10_k": -20.8}
{"reaction": "O=[N+]([O-])c1sc(S)nc1F + water (O) = Fc1csc(S)n1 + nitric acid (O[N+](=O)[O-])", "type": "reverse of the nitration of the aromatic ring with nitric acid", "delta_h_kcal_per_mol": 21.0, "gibbs_energy_of_reaction_kcal_per_mol": 19.6, "log10_k": -14.4}
{"reaction": "Fc1nc(S)sc1Cl + hydrogen chloride (Cl) = Fc1csc(S)n1 + chlorine (ClCl)", "type": "reverse of the chlorination of the aromatic ring", "delta_h_kcal_per_mol": 22.5, "gibbs_energy_of_reaction_kcal_per_mol": 22.1, "log10_k": -16.2}
{"reaction": "CC(C)(Cl)BC[SiH3] + hydrogen chloride (Cl) = CC(C)BC[SiH3] + chlorine (ClCl)", "type": "reverse of the chlorination of a saturated carbon", "delta_h_kcal_per_mol": 34.6, "gibbs_energy_of_reaction_kcal_per_mol": 33.4, "log10_k": -24.5}
{"reaction": "ethane (CC) + CCBC[SiH3] = CC(C)BC[SiH3] + methane (C)", "type": "reverse of the exchange of groups with methane", "delta_h_kcal_per_mol": -2.2, "gibbs_energy_of_reaction_kcal_per_mol": -0.8, "log10_k": 0.6}
{"reaction": "CC(BC[SiH3])CCl + hydrogen chloride (Cl) = CC(C)BC[SiH3] + chlorine (ClCl)", "type": "reverse of the chlorination of a saturated carbon", "delta_h_kcal_per_mol": 29.6, "gibbs_energy_of_reaction_kcal_per_mol": 29.3, "log10_k": -21.5}
{"reaction": "O=[N+]([O-])c1cnc(C(F)(F)F)s1 + water (O) = FC(F)(F)c1nccs1 + nitric acid (O[N+](=O)[O-])", "type": "reverse of the nitration of the aromatic ring with nitric acid", "delta_h_kcal_per_mol": 21.4, "gibbs_energy_of_reaction_kcal_per_mol": 20.2, "log10_k": -14.8}
{"reaction": "FC(F)(F)c1nc(Cl)cs1 + hydrogen chloride (Cl) = FC(F)(F)c1nccs1 + chlorine (ClCl)", "type": "reverse of the chlorination of the aromatic ring", "delta_h_kcal_per_mol": 27.3, "gibbs_energy_of_reaction_kcal_per_mol": 26.8, "log10_k": -19.7}
{"reaction": "O=[N+]([O-])c1csc(C(F)(F)F)n1 + water (O) = FC(F)(F)c1nccs1 + nitric acid (O[N+](=O)[O-])", "type": "reverse of the nitration of the aromatic ring with nitric acid", "delta_h_kcal_per_mol": 23.9, "gibbs_energy_of_reaction_kcal_per_mol": 22.6, "log10_k": -16.6}
{"reaction": "Cc1nccs1 + fluoroform (FC(F)F) = FC(F)(F)c1nccs1 + methane (C)", "type": "reverse of the exchange of groups with methane", "delta_h_kcal_per_mol": 1.6, "gibbs_energy_of_reaction_kcal_per_mol": 3.9, "log10_k": -2.8}
{"reaction": "CP(C)BCC(C)(C)Br = C=C(C)CBP(C)C + hydrogen bromide (Br)", "type": "reverse of the addition of hydrogen bromide to the C=C bond", "delta_h_kcal_per_mol": 19.6, "gibbs_energy_of_reaction_kcal_per_mol": 8.1, "log10_k": -6.0}
{"reaction": "CC(C)CBP(C)C = C=C(C)CBP(C)C + hydrogen ([H][H])", "type": "reverse of the hydrogenation of the C=C bond", "delta_h_kcal_per_mol": 27.5, "gibbs_energy_of_reaction_kcal_per_mol": 18.9, "log10_k": -13.9}
{"reaction": "CC(CBr)CBP(C)C = C=C(C)CBP(C)C + hydrogen bromide (Br)", "type": "reverse of the addition of hydrogen bromide to the C=C bond", "delta_h_kcal_per_mol": 15.3, "gibbs_energy_of_reaction_kcal_per_mol": 4.0, "log10_k": -2.9}
{"reaction": "CC(CCl)CBP(C)C = C=C(C)CBP(C)C + hydrogen chloride (Cl)", "type": "reverse of the addition of hydrogen chloride to the C=C bond", "delta_h_kcal_per_mol": 14.9, "gibbs_energy_of_reaction_kcal_per_mol": 3.4, "log10_k": -2.5}
{"reaction": "CC(=O)NCCO + ethanol (CCO) = CC(=O)NC(CO)CO + methane (C)", "type": "reverse of the exchange of groups with methane", "delta_h_kcal_per_mol": -6.7, "gibbs_energy_of_reaction_kcal_per_mol": -4.3, "log10_k": 3.2}
{"reaction": "acetic acid (CC(=O)O) + NC(CO)CO = CC(=O)NC(CO)CO + water (O)", "type": "reverse of the hydrolysis of the C(=O)-N bond", "delta_h_kcal_per_mol": -6.2, "gibbs_energy_of_reaction_kcal_per_mol": -4.8, "log10_k": 3.5}
{"reaction": "CC(=O)NC(Cl)(CO)CO + hydrogen chloride (Cl) = CC(=O)NC(CO)CO + chlorine (ClCl)", "type": "reverse of the chlorination of a saturated carbon", "delta_h_kcal_per_mol": 31.5, "gibbs_energy_of_reaction_kcal_per_mol": 29.7, "log10_k": -21.8}
{"reaction": "C=C(CO)NC(C)=O + water (O) = CC(=O)NC(CO)CO", "type": "reverse of the loss of water", "delta_h_kcal_per_mol": -8.1, "gibbs_energy_of_reaction_kcal_per_mol": 2.7, "log10_k": -2.0}
{"reaction": "CC(=O)NCF + methylcyclopropane (CC1CC1) = O=C(CC1CC1)NCF + methane (C)", "type": "reverse of the exchange of groups with methane", "delta_h_kcal_per_mol": -1.3, "gibbs_energy_of_reaction_kcal_per_mol": 1.5, "log10_k": -1.1}
{"reaction": "O=C(CC1(Cl)CC1)NCF + hydrogen chloride (Cl) = O=C(CC1CC1)NCF + chlorine (ClCl)", "type": "reverse of the chlorination of a saturated carbon", "delta_h_kcal_per_mol": 29.6, "gibbs_energy_of_reaction_kcal_per_mol": 28.5, "log10_k": -20.9}
{"reaction": "CCCCC(=O)NCF = O=C(CC1CC1)NCF + hydrogen ([H][H])", "type": "reverse of the opening of the three-membered ring with hydrogen", "delta_h_kcal_per_mol": 36.9, "gibbs_energy_of_reaction_kcal_per_mol": 28.9, "log10_k": -21.2}
{"reaction": "NCF + carboxymethylcyclopropane (O=C(O)CC1CC1) = O=C(CC1CC1)NCF + water (O)", "type": "reverse of the hydrolysis of the C(=O)-N bond", "delta_h_kcal_per_mol": 0.4, "gibbs_energy_of_reaction_kcal_per_mol": 1.7, "log10_k": -1.2}
{"reaction": "FCC1CSC(Cl)S1 + hydrogen chloride (Cl) = FCC1CSCS1 + chlorine (ClCl)", "type": "reverse of the chlorination of a saturated carbon", "delta_h_kcal_per_mol": 27.6, "gibbs_energy_of_reaction_kcal_per_mol": 26.9, "log10_k": -19.7}
{"reaction": "CC1CSCS1 + fluoromethane (CF) = FCC1CSCS1 + methane (C)", "type": "reverse of the exchange of groups with methane", "delta_h_kcal_per_mol": -6.8, "gibbs_energy_of_reaction_kcal_per_mol": -5.5, "log10_k": 4.0}
{"reaction": "O=S1CSCC1CF + water (O) = FCC1CSCS1 + hydrogen peroxide (OO)", "type": "reverse of the oxidation of the sulfur atom with hydrogen peroxide", "delta_h_kcal_per_mol": 49.1, "gibbs_energy_of_reaction_kcal_per_mol": 48.1, "log10_k": -35.3}
{"reaction": "O=S1CSC(CF)C1 + water (O) = FCC1CSCS1 + hydrogen peroxide (OO)", "type": "reverse of the oxidation of the sulfur atom with hydrogen peroxide", "delta_h_kcal_per_mol": 50.7, "gibbs_energy_of_reaction_kcal_per_mol": 49.2, "log10_k": -36.1}